Bond dissociation enthalpies, computed (isolated molecules, 298.15 K, from a machine-learned potential, ±0.6 kcal/mol)

CC(=O)NCC=Cc1cccc(S)c1

bond: radicals formed | bond dissociation enthalpy (kcal/mol)
- C-H: CC(=O)N[CH]C=Cc1cccc(S)c1 + [H] (hydrogen atom) | 76.6
- C-N: CC([NH])=O + [CH2]C=Cc1cccc(S)c1 | 77.3
- S-H: CC(=O)NCC=Cc1cccc([S])c1 + [H] (hydrogen atom) | 81.3
- C-S: CC(=O)NCC=Cc1c[c]ccc1 + [SH] (sulfanyl radical) | 88.6
- C-C: [CH3] (methyl radical) + O=[C]NCC=Cc1cccc(S)c1 | 89.2
- C-C: [CH2]NC(C)=O + [CH]=Cc1cccc(S)c1 | 95.4
- C-N: C[C]=O (acetyl radical) + [NH]CC=Cc1cccc(S)c1 | 97.4
- C-H: [CH2]C(=O)NCC=Cc1cccc(S)c1 + [H] (hydrogen atom) | 99.0
- C-H: CC(=O)NCC=[C]c1cccc(S)c1 + [H] (hydrogen atom) | 102.2
- C-H: CC(=O)NC[C]=Cc1cccc(S)c1 + [H] (hydrogen atom) | 108.0
- N-H: CC(=O)[N]CC=Cc1cccc(S)c1 + [H] (hydrogen atom) | 109.1
- C-H: CC(=O)NCC=Cc1[c]c(S)ccc1 + [H] (hydrogen atom) | 111.2
- C-H: CC(=O)NCC=Cc1c[c]cc(S)c1 + [H] (hydrogen atom) | 112.6
- C-H: CC(=O)NCC=Cc1[c]ccc(S)c1 + [H] (hydrogen atom) | 113.4
- C-H: CC(=O)NCC=Cc1cc[c]c(S)c1 + [H] (hydrogen atom) | 113.6
- C-C: [CH]=CCNC(C)=O + Sc1c[c]ccc1 | 117.6

CC(=O)Nc1cccc(C=CCBr)c1

- C-Br: [CH2]C=Cc1cccc(NC(C)=O)c1 + [Br] (bromine atom) | 52.0
- C-H: CC(=O)Nc1cccc(C=C[CH]Br)c1 + [H] (hydrogen atom) | 81.9
- C-N: C[C]=O (acetyl radical) + [NH]c1cccc(C=CCBr)c1 | 83.5
- C-C: [CH3] (methyl radical) + O=[C]Nc1cccc(C=CCBr)c1 | 88.1
- N-H: CC(=O)[N]c1cccc(C=CCBr)c1 + [H] (hydrogen atom) | 96.7
- C-H: [CH2]C(=O)Nc1cccc(C=CCBr)c1 + [H] (hydrogen atom) | 98.1
- C-C: [CH]=Cc1cccc(NC(C)=O)c1 + [CH2]Br | 101.4
- C-H: CC(=O)Nc1cccc([C]=CCBr)c1 + [H] (hydrogen atom) | 105.0
- C-H: CC(=O)Nc1cccc(C=[C]CBr)c1 + [H] (hydrogen atom) | 107.6
- C-N: CC([NH])=O + BrCC=Cc1c[c]ccc1 | 110.0
- C-H: CC(=O)Nc1[c]c(C=CCBr)ccc1 + [H] (hydrogen atom) | 112.3
- C-H: CC(=O)Nc1c[c]cc(C=CCBr)c1 + [H] (hydrogen atom) | 113.0
- C-H: CC(=O)Nc1cc[c]c(C=CCBr)c1 + [H] (hydrogen atom) | 113.1
- C-H: CC(=O)Nc1[c]ccc(C=CCBr)c1 + [H] (hydrogen atom) | 113.3
- C-C: CC(=O)Nc1c[c]ccc1 + [CH]=CCBr | 117.8

CC(=O)Nc1cccc(C=CCC#N)c1

- C-H: CC(=O)Nc1cccc(C=C[CH]C#N)c1 + [H] (hydrogen atom) | 77.3
- C-N: C[C]=O (acetyl radical) + N#CCC=Cc1cccc([NH])c1 | 83.9
- C-C: [CH3] (methyl radical) + N#CCC=Cc1cccc(N[C]=O)c1 | 88.1
- C-C: [CH]=Cc1cccc(NC(C)=O)c1 + [CH2]C#N | 94.6
- N-H: CC(=O)[N]c1cccc(C=CCC#N)c1 + [H] (hydrogen atom) | 96.9
- C-H: [CH2]C(=O)Nc1cccc(C=CCC#N)c1 + [H] (hydrogen atom) | 97.9
- C-C: [CH2]C=Cc1cccc(NC(C)=O)c1 + [C]#N | 101.7
- C-H: CC(=O)Nc1cccc([C]=CCC#N)c1 + [H] (hydrogen atom) | 105.8
- C-N: CC([NH])=O + N#CCC=Cc1c[c]ccc1 | 110.4
- C-H: CC(=O)Nc1cccc(C=[C]CC#N)c1 + [H] (hydrogen atom) | 110.7
- C-H: CC(=O)Nc1[c]c(C=CCC#N)ccc1 + [H] (hydrogen atom) | 112.0
- C-H: CC(=O)Nc1c[c]cc(C=CCC#N)c1 + [H] (hydrogen atom) | 113.0
- C-H: CC(=O)Nc1cc[c]c(C=CCC#N)c1 + [H] (hydrogen atom) | 113.2
- C-H: CC(=O)Nc1[c]ccc(C=CCC#N)c1 + [H] (hydrogen atom) | 113.3
- C-C: CC(=O)Nc1c[c]ccc1 + [CH]=CCC#N | 118.4

CC(=O)Nc1cccc(C=CCC(=O)O)c1

- C-C: [CH2]C=Cc1cccc(NC(C)=O)c1 + O=[C]O | 73.1
- C-H: CC(=O)Nc1cccc(C=C[CH]C(=O)O)c1 + [H] (hydrogen atom) | 76.9
- C-N: C[C]=O (acetyl radical) + [NH]c1cccc(C=CCC(=O)O)c1 | 83.0
- C-C: [CH3] (methyl radical) + O=[C]Nc1cccc(C=CCC(=O)O)c1 | 88.1
- N-H: CC(=O)[N]c1cccc(C=CCC(=O)O)c1 + [H] (hydrogen atom) | 96.2
- C-C: [CH]=Cc1cccc(NC(C)=O)c1 + [CH2]C(=O)O | 96.9
- C-H: [CH2]C(=O)Nc1cccc(C=CCC(=O)O)c1 + [H] (hydrogen atom) | 97.9
- C-H: CC(=O)Nc1cccc([C]=CCC(=O)O)c1 + [H] (hydrogen atom) | 105.2
- C-O: CC(=O)Nc1cccc(C=CC[C]=O)c1 + [OH] (hydroxyl radical) | 109.1
- C-H: CC(=O)Nc1cccc(C=[C]CC(=O)O)c1 + [H] (hydrogen atom) | 109.5
- O-H: CC(=O)Nc1cccc(C=CCC([O])=O)c1 + [H] (hydrogen atom) | 109.6
- C-N: CC([NH])=O + O=C(O)CC=Cc1c[c]ccc1 | 109.8
- C-H: CC(=O)Nc1[c]c(C=CCC(=O)O)ccc1 + [H] (hydrogen atom) | 111.1
- C-H: CC(=O)Nc1c[c]cc(C=CCC(=O)O)c1 + [H] (hydrogen atom) | 112.7
- C-H: CC(=O)Nc1cc[c]c(C=CCC(=O)O)c1 + [H] (hydrogen atom) | 113.7
- C-H: CC(=O)Nc1[c]ccc(C=CCC(=O)O)c1 + [H] (hydrogen atom) | 113.8
- C-C: CC(=O)Nc1c[c]ccc1 + [CH]=CCC(=O)O | 117.0